Acidities of COC(=O)c1ccc(S(C)(=O)=O)o1, computed (gas phase, 298.15 K, ±0.6 kcal/mol)

ion formed	atom	deprotonation enthalpy (kcal/mol)
[CH2-]S(=O)(=O)c1ccc(C(=O)OC)o1	C	355.0